**Deprotonation enthalpies (computed, isolated molecules, 298.15 K, from a machine-learned potential, ±0.02 eV)**

NC(=O)c1ccc(Br)s1:

ion formed	atom	deprotonation enthalpy (eV)
[NH-]C(=O)c1ccc(Br)s1	N	15.034

NC(=O)c1ccc(Cc2ccccc2)s1:

ion formed	atom	deprotonation enthalpy (eV)
[NH-]C(=O)c1ccc(Cc2ccccc2)s1	N	15.239

NC(=O)c1ccc(F)s1:

ion formed	atom	deprotonation enthalpy (eV)
[NH-]C(=O)c1ccc(F)s1	N	15.105